A distorted molecule, computed positions (Å) and forces (eV/Å, ±0.009). Atoms in the order of the SMILES, hydrogens last

CC(C)(C)C(=O)CCC(=O)F

Energy above the relaxed shape: 0.57 eV

{"atoms": ["C", "C", "C", "C", "C", "O", "C", "C", "C", "O", "F", "H", "H", "H", "H", "H", "H", "H", "H", "H", "H", "H", "H", "H"],
 "positions": [[-1.66, 1.66, -0.9], [-0.31, 1.06, -0.51], [0.21, 1.74, 0.76], [0.69, 1.24, -1.65], [-0.5, -0.42, -0.18], [-1.59, -0.9, 0.04], [0.74, -1.3, -0.13], [0.38, -2.64, 0.61], [0.26, -2.29, 2.1], [0.38, -1.26, 2.68], [-0.09, -3.4, 2.77], [-2.39, 1.53, -0.11], [-2.06, 1.18, -1.8], [-1.54, 2.72, -1.1], [1.17, 1.34, 1.07], [-0.5, 1.62, 1.58], [0.34, 2.81, 0.56], [0.37, 0.73, -2.56], [0.78, 2.3, -1.88], [1.68, 0.88, -1.39], [1.02, -1.55, -1.16], [1.58, -0.75, 0.3], [-0.4, -3.09, 0.28], [1.32, -3.27, 0.58]],
 "forces": [[0.0, 0.03, 0.0], [-0.04, 0.04, 0.01], [0.0, -0.01, 0.01], [-0.01, -0.02, 0.02], [0.12, 0.08, -0.09], [-0.01, 0.01, 0.0], [-1.02, -0.94, -0.17], [7.92, 4.49, 3.2], [-0.93, -0.47, -0.83], [0.27, -0.21, -0.31], [0.08, -0.09, 0.3], [0.0, 0.0, 0.0], [0.0, 0.0, 0.0], [0.0, -0.01, 0.0], [0.0, 0.0, 0.0], [0.0, 0.0, 0.0], [0.0, 0.01, 0.0], [0.0, 0.0, -0.01], [0.0, 0.01, 0.0], [0.0, 0.0, 0.0], [0.01, 0.09, -0.05], [-0.02, -0.33, 0.23], [-5.07, -2.95, -2.14], [-1.31, 0.29, -0.16]]}